# Computed conformers (gas phase, atoms numbered as in the SMILES, hydrogens last, ±0.1 kcal/mol)

## COCC[C@H](C)Cc1ccccc1

{"conformer": "1", "shape": "C1-O2-C3-C4 180°; O2-C3-C4-C5 55°; C3-C4-C5-C6 -178°; C4-C5-C7-C8 -176°; C5-C7-C8-C9 -108°", "delta_e_kcal_per_mol": 0.00}
{"conformer": "2", "shape": "C1-O2-C3-C4 180°; O2-C3-C4-C5 -56°; C3-C4-C5-C6 -57°; C4-C5-C7-C8 -60°; C5-C7-C8-C9 111°", "delta_e_kcal_per_mol": 0.18}
{"conformer": "3", "shape": "C1-O2-C3-C4 -177°; O2-C3-C4-C5 57°; C3-C4-C5-C6 -166°; C4-C5-C7-C8 -68°; C5-C7-C8-C9 124°", "delta_e_kcal_per_mol": 0.36}
{"conformer": "4", "shape": "C1-O2-C3-C4 -180°; O2-C3-C4-C5 -59°; C3-C4-C5-C6 -62°; C4-C5-C7-C8 62°; C5-C7-C8-C9 -91°", "delta_e_kcal_per_mol": 0.55}
{"conformer": "5", "shape": "C1-O2-C3-C4 179°; O2-C3-C4-C5 63°; C3-C4-C5-C6 49°; C4-C5-C7-C8 -59°; C5-C7-C8-C9 -79°", "delta_e_kcal_per_mol": 0.61}

## NN[C@H]1CCc2[nH]cnc21

{"conformer": "1", "shape": "H11-N1-N2-C3 33°; N1-N2-C3-C4 -175°", "delta_e_kcal_per_mol": 0.00}
{"conformer": "2", "shape": "H11-N1-N2-C3 80°; N1-N2-C3-C4 180°", "delta_e_kcal_per_mol": 0.55}
{"conformer": "3", "shape": "H11-N1-N2-C3 -36°; N1-N2-C3-C4 176°", "delta_e_kcal_per_mol": 1.15}
{"conformer": "4", "shape": "H11-N1-N2-C3 -167°; N1-N2-C3-C4 175°", "delta_e_kcal_per_mol": 1.18}
{"conformer": "5", "shape": "H11-N1-N2-C3 87°; N1-N2-C3-C4 64°", "delta_e_kcal_per_mol": 2.97}

## OCc1cnnc2c1[C@](F)(/C=C(/C(F)F)C1CC1)CCS2

{"conformer": "1", "shape": "H22-O1-C2-C3 -91°; O1-C2-C3-C4 -58°; C8-C9-C11-C12 -35°; C11-C12-C13-F14 9°; C11-C12-C16-C17 -124°", "delta_e_kcal_per_mol": 0.00}
{"conformer": "2", "shape": "H22-O1-C2-C3 172°; O1-C2-C3-C4 -22°; C8-C9-C11-C12 -30°; C11-C12-C13-F14 -4°; C11-C12-C16-C17 98°", "delta_e_kcal_per_mol": 0.61}
{"conformer": "3", "shape": "H22-O1-C2-C3 174°; O1-C2-C3-C4 -20°; C8-C9-C11-C12 -35°; C11-C12-C13-F14 -2°; C11-C12-C16-C17 -111°", "delta_e_kcal_per_mol": 0.64}
{"conformer": "4", "shape": "H22-O1-C2-C3 177°; O1-C2-C3-C4 -23°; C8-C9-C11-C12 -10°; C11-C12-C13-F14 -117°; C11-C12-C16-C17 -67°", "delta_e_kcal_per_mol": 1.41}
{"conformer": "5", "shape": "H22-O1-C2-C3 175°; O1-C2-C3-C4 -71°; C8-C9-C11-C12 -62°; C11-C12-C13-F14 -1°; C11-C12-C16-C17 70°", "delta_e_kcal_per_mol": 2.53}

## OCc1cnnc2c1[C@](F)(/C=C(\C(F)F)C1CC1)CCS2

{"conformer": "1", "shape": "H22-O1-C2-C3 175°; O1-C2-C3-C4 -19°; C8-C9-C11-C12 -39°; C11-C12-C13-F14 127°; C11-C12-C16-C17 24°", "delta_e_kcal_per_mol": 0.00}
{"conformer": "2", "shape": "H22-O1-C2-C3 -94°; O1-C2-C3-C4 -123°; C8-C9-C11-C12 144°; C11-C12-C13-F14 -78°; C11-C12-C16-C17 95°", "delta_e_kcal_per_mol": 0.05}
{"conformer": "3", "shape": "H22-O1-C2-C3 -170°; O1-C2-C3-C4 -78°; C8-C9-C11-C12 139°; C11-C12-C13-F14 140°; C11-C12-C16-C17 -21°", "delta_e_kcal_per_mol": 0.85}
{"conformer": "4", "shape": "H22-O1-C2-C3 66°; O1-C2-C3-C4 32°; C8-C9-C11-C12 -49°; C11-C12-C13-F14 -27°; C11-C12-C16-C17 -33°", "delta_e_kcal_per_mol": 1.05}
{"conformer": "5", "shape": "H22-O1-C2-C3 164°; O1-C2-C3-C4 -65°; C8-C9-C11-C12 -23°; C11-C12-C13-F14 -49°; C11-C12-C16-C17 -98°", "delta_e_kcal_per_mol": 1.62}